**Calculated conformers of CC#C/C=C\N(C)CC(C)C (gas phase, atoms numbered as in the SMILES, hydrogens last, from a machine-learned potential, ±0.004 eV)**

conformer: shape, relative energy (eV)
1: C4-C5-N6-C7 -167°; C5-N6-C8-C9 89°; N6-C8-C9-C10 -174°, 0.000
2: C4-C5-N6-C7 4°; C5-N6-C8-C9 -94°; N6-C8-C9-C10 -178°, 0.002
3: C4-C5-N6-C7 -169°; C5-N6-C8-C9 -100°; N6-C8-C9-C10 177°, 0.011
4: C4-C5-N6-C7 173°; C5-N6-C8-C9 -118°; N6-C8-C9-C10 -178°, 0.026